# Calculated geometry of CS(=O)(=O)/C(Br)=C(\C#CC#N)Oc1onnc1F, C8H3BrFN3O4S (isolated molecules, Å, at the energy minimum)

21
C8H3BrFN3O4S
C 0.816 -0.305 0.602
H 0.304 4.327 -1.319
C 3.199 -1.120 1.168
C -0.853 -2.315 -0.008
O -0.258 -2.556 -1.172
C 1.925 -0.707 0.869
N 0.115 -3.941 -1.136
C -0.535 -0.024 0.277
O -1.391 -1.112 0.231
O -0.942 3.550 1.110
H -1.262 3.545 -1.672
H 0.279 2.700 -2.061
F -1.349 -3.696 1.900
Br -2.884 1.366 -0.361
C -0.867 -3.462 0.706
N -0.265 -4.424 -0.034
O 1.177 2.375 0.557
C -1.078 1.189 0.064
S -0.176 2.713 0.246
C -0.229 3.380 -1.383
N 4.274 -1.483 1.416

Rotational constants (GHz): 0.410, 0.219, 0.160